Dissociation curves, computed (isolated molecules, molecules kept rigid in the shapes that they have in contact, zero with the same shapes far apart, ±0.1 kcal/mol):

chloromethane (CCl) and isobutane (CC(C)C), Cl···C

distance (Å),energy (kcal/mol)
3.42,-1.0
3.62,-1.8
3.82,-2.0
4.02,-1.9
4.22,-1.7
4.52,-1.2
4.82,-0.9
5.32,-0.5
5.82,-0.3
6.82,-0.1
7.82,-0.1
9.82,0.0

Cc1cnc[nH]1 and hydrogen sulfide (S), N···S

distance (Å),energy (kcal/mol)
3.03,-2.4
3.23,-4.5
3.43,-5.0
3.63,-4.7
3.83,-4.2
4.13,-3.2
4.43,-2.4
4.93,-1.5
5.43,-1.0
6.43,-0.4
7.43,-0.2
9.43,-0.1

CC(=O)[C@@H](O)Cl and thiophene (c1ccsc1), C···S

distance (Å),energy (kcal/mol)
3.48,-2.5
3.68,-4.9
3.88,-5.4
4.08,-5.1
4.28,-4.5
4.58,-3.5
4.88,-2.7
5.38,-1.7
5.88,-1.1
6.88,-0.5
7.88,-0.3
9.88,-0.1